## Computed conformers (gas phase, atoms numbered as in the SMILES, hydrogens last, machine-learned potential, ±0.1 kcal/mol)

### C=C/C=C(/C(=O)O)P(C)C

conformer	shape	relative energy (kcal/mol)
1	C1-C2-C3-C4 -180°; C3-C4-C5-O6 -179°; C4-C5-O7-H15 -180°; C3-C4-P8-C9 -129°	0.00
2	C1-C2-C3-C4 -180°; C3-C4-C5-O6 1°; C4-C5-O7-H15 180°; C3-C4-P8-C9 -128°	1.06
3	C1-C2-C3-C4 175°; C3-C4-C5-O6 -149°; C4-C5-O7-H15 -176°; C3-C4-P8-C9 -70°	2.83
4	C1-C2-C3-C4 -176°; C3-C4-C5-O6 -135°; C4-C5-O7-H15 6°; C3-C4-P8-C9 -152°	4.86
5	C1-C2-C3-C4 -180°; C3-C4-C5-O6 0°; C4-C5-O7-H15 0°; C3-C4-P8-C9 -54°	5.47

### C=C/C=C(\C(=O)O)P(C)C

conformer	shape	relative energy (kcal/mol)
1	C1-C2-C3-C4 178°; C3-C4-C5-O6 -135°; C4-C5-O7-H15 179°; C3-C4-P8-C9 113°	0.00
2	C1-C2-C3-C4 180°; C3-C4-C5-O6 27°; C4-C5-O7-H15 -179°; C3-C4-P8-C9 -21°	0.04
3	C1-C2-C3-C4 179°; C3-C4-C5-O6 117°; C4-C5-O7-H15 1°; C3-C4-P8-C9 147°	2.90

### C=C/C=C(/C(=O)O)c1cccs1

conformer	shape	relative energy (kcal/mol)
1	C1-C2-C3-C4 -175°; C3-C4-C5-O6 169°; C4-C5-O7-H17 179°; C3-C4-C8-C9 42°	0.00
2	C1-C2-C3-C4 177°; C3-C4-C5-O6 -2°; C4-C5-O7-H17 180°; C3-C4-C8-C9 -54°	0.36
3	C1-C2-C3-C4 179°; C3-C4-C5-O6 -4°; C4-C5-O7-H17 0°; C3-C4-C8-C9 -76°	2.78
4	C1-C2-C3-C4 24°; C3-C4-C5-O6 -1°; C4-C5-O7-H17 -180°; C3-C4-C8-C9 72°	4.57

### C=C/C=C(\C(=O)O)c1cccs1

conformer	shape	relative energy (kcal/mol)
1	C1-C2-C3-C4 -179°; C3-C4-C5-O6 142°; C4-C5-O7-H17 180°; C3-C4-C8-C9 169°	0.00
2	C1-C2-C3-C4 180°; C3-C4-C5-O6 -15°; C4-C5-O7-H17 179°; C3-C4-C8-C9 -40°	0.38
3	C1-C2-C3-C4 180°; C3-C4-C5-O6 30°; C4-C5-O7-H17 -2°; C3-C4-C8-C9 -146°	1.65
4	C1-C2-C3-C4 -178°; C3-C4-C5-O6 -122°; C4-C5-O7-H17 2°; C3-C4-C8-C9 170°	2.78
5	C1-C2-C3-C4 179°; C3-C4-C5-O6 27°; C4-C5-O7-H17 -2°; C3-C4-C8-C9 44°	2.89

### C=C/C=C(\C(=O)OC(C)=O)C(C)C

conformer	shape	relative energy (kcal/mol)
1	C1-C2-C3-C4 -176°; C3-C4-C5-O6 -142°; C4-C5-O7-C8 61°; C5-O7-C8-C9 -171°; C3-C4-C11-C12 6°	0.00
2	C1-C2-C3-C4 179°; C3-C4-C5-O6 -153°; C4-C5-O7-C8 172°; C5-O7-C8-C9 -44°; C3-C4-C11-C12 11°	0.47
3	C1-C2-C3-C4 178°; C3-C4-C5-O6 137°; C4-C5-O7-C8 152°; C5-O7-C8-C9 147°; C3-C4-C11-C12 -102°	1.14
4	C1-C2-C3-C4 180°; C3-C4-C5-O6 31°; C4-C5-O7-C8 149°; C5-O7-C8-C9 155°; C3-C4-C11-C12 -129°	1.43
5	C1-C2-C3-C4 -178°; C3-C4-C5-O6 -84°; C4-C5-O7-C8 -174°; C5-O7-C8-C9 44°; C3-C4-C11-C12 -114°	2.77

### C=C/C=C(/C(=O)OC(C)=O)c1ccc(F)cc1

conformer	shape	relative energy (kcal/mol)
1	C1-C2-C3-C4 177°; C3-C4-C5-O6 -180°; C4-C5-O7-C8 168°; C5-O7-C8-C9 -38°; C3-C4-C11-C12 -54°	0.00
2	C1-C2-C3-C4 175°; C3-C4-C5-O6 167°; C4-C5-O7-C8 -91°; C5-O7-C8-C9 -176°; C3-C4-C11-C12 127°	0.05
3	C1-C2-C3-C4 -178°; C3-C4-C5-O6 14°; C4-C5-O7-C8 -138°; C5-O7-C8-C9 -159°; C3-C4-C11-C12 -123°	0.12
4	C1-C2-C3-C4 -178°; C3-C4-C5-O6 -1°; C4-C5-O7-C8 178°; C5-O7-C8-C9 -75°; C3-C4-C11-C12 58°	0.16
5	C1-C2-C3-C4 -178°; C3-C4-C5-O6 -2°; C4-C5-O7-C8 171°; C5-O7-C8-C9 -46°; C3-C4-C11-C12 -122°	0.25